Geometry of O=C[C@@H]1CCN[C@H]2[C@@H]1CC[C@@H]2C(=O)O, C10H15NO3 (calculated, isolated molecules, Å, at the energy minimum)

Rotational constants (GHz): 1.230, 0.470, 0.405

29
O=C[C@@H]1CCN[C@H]2[C@@H]1CC[C@@H]2C(=O)O
C 1.1200 0.3216 -1.4476
H 0.5932 -0.5181 -3.3553
H 0.4003 -2.3275 -1.6859
H -1.1758 -2.0407 -2.4347
C 1.6231 1.6556 -1.9294
O 0.7745 0.6068 3.2624
H -0.7071 0.3698 -2.5856
H -1.6217 -1.0764 1.9753
H -2.4126 0.9760 1.1352
O 0.2406 -1.5555 3.4820
H -1.5063 -2.1203 -0.1375
H 1.3943 0.7116 0.6519
H -1.1689 1.5601 -0.7219
C -0.0696 -0.8285 0.4797
H 2.0069 -0.3237 -1.3802
C -0.8285 -0.3688 1.7366
O 1.2955 2.1812 -2.9653
H 2.3367 2.1581 -1.2482
C 0.1316 -0.3431 2.8958
H 0.9034 -1.4597 4.1775
N -1.0401 -1.2982 -0.4989
H 0.6930 -1.5883 0.7062
H -1.2385 1.7031 2.2286
C -1.3555 1.0334 1.3799
C 0.5696 0.4669 -0.0229
C -0.4205 -1.5997 -1.7860
C -0.5371 1.5143 0.1628
H -0.1178 2.5068 0.3215
C 0.1173 -0.3169 -2.3957